**Computed isomers (gas phase, 298.15 K, from a machine-learned potential, ±0.2 kcal/mol)**

**C12H17F2NO**

| isomer | ΔH relative to the lowest isomer listed (kcal/mol) |
| --- | --- |
| C#CN1C[C@H]2[C@H](CC[C@H]2OCC)[C@H]1C(F)F | 0.0 |
| C#CN1C[C@H]2[C@H](CC[C@@H]2OCC)[C@H]1C(F)F | 0.9 |
| C#CN1C[C@H]2[C@H](CC[C@@H]2OCC)[C@@H]1C(F)F | 1.7 |
| C#CN1C[C@H]2[C@H](CC[C@H]2OCC)[C@@H]1C(F)F | 4.0 |

**C13H25BN2O3**

| isomer | ΔH relative to the lowest isomer listed (kcal/mol) |
| --- | --- |
| CCN1CC[C@H]2[C@@H](CCC[C@]2(NC(C)=O)B(O)O)C1 | 0.0 |
| CCN1CC[C@H]2[C@H](CCC[C@]2(NC(C)=O)B(O)O)C1 | 10.0 |
| CCN1CC[C@H]2[C@@H](CCC[C@@]2(NC(C)=O)B(O)O)C1 | 11.4 |

**C4H4F3NO3**

| isomer | ΔH relative to the lowest isomer listed (kcal/mol) |
| --- | --- |
| O=[N+]([O-])C/C=C\OC(F)(F)F | 0.0 |
| O=[N+]([O-])C/C=C/OC(F)(F)F | 0.4 |

**C10H11NOS**

| isomer | ΔH relative to the lowest isomer listed (kcal/mol) |
| --- | --- |
| Cc1ccc(/C=N/C(=O)CS)cc1 | 0.0 |
| Cc1ccc(/C=N\C(=O)CS)cc1 | 2.8 |